Reaction enthalpies from bond strengths (computed, isolated molecules, 298.15 K, bond dissociation enthalpies in kcal/mol, from a machine-learned potential, ±0.5 kcal/mol)

O=C1C=C(C2CC2)C(=O)O1 + water (O) → hydroxycyclopropane (OC1CC1) + O=C1C=CC(=O)O1; broken C-C in O=C1C=C(C2CC2)C(=O)O1 122.6, O-H in water (O) 118.6; formed C-O in hydroxycyclopropane (OC1CC1) 102.7, C-H in O=C1C=CC(=O)O1 118.9; ΔH 241.2 - 221.6 = 19.6 kcal/mol

O=C1C=C(CCl)C(=O)O1 + hydrogen sulfide (S) → SCCl + O=C1C=CC(=O)O1; broken C-C in O=C1C=C(CCl)C(=O)O1 108.0, S-H in hydrogen sulfide (S) 90.9; formed C-S in SCCl 71.1, C-H in O=C1C=CC(=O)O1 118.9; ΔH 198.9 - 190.0 = 8.9 kcal/mol

O=C1C=C(CO)C(=O)O1 + chloromethane (CCl) → ethanol (CCO) + O=C1C=C(Cl)C(=O)O1; broken C-C in O=C1C=C(CO)C(=O)O1 108.0, C-Cl in chloromethane (CCl) 83.6; formed C-C in ethanol (CCO) 87.0, C-Cl in O=C1C=C(Cl)C(=O)O1 99.8; ΔH 191.6 - 186.8 = 4.8 kcal/mol

O=C1C=C([N+](=O)[O-])C(=O)O1 + hydrogen fluoride (F) → O=C1C=C(F)C(=O)O1 + O=[NH+][O-]; broken C-N in O=C1C=C([N+](=O)[O-])C(=O)O1 65.8, F-H in hydrogen fluoride (F) 136.3; formed C-F in O=C1C=C(F)C(=O)O1 127.4, N-H in O=[NH+][O-] 70.4; ΔH 202.1 - 197.8 = 4.3 kcal/mol